Computed conformers (isolated molecules, atoms numbered as in the SMILES, hydrogens last, ±0.4 kJ/mol):

CO[C@@H]1CCS[C@@H](Cn2nnnc2SCP(C)C)S1

| conformer | shape | relative energy (kJ/mol) |
| --- | --- | --- |
| 1 | C1-O2-C3-C4 -166°; S6-C7-C8-N9 -64°; C7-C8-N9-N10 106°; N12-C13-S14-C15 -24°; C13-S14-C15-P16 -88°; O2 on C3 axial; C8 on C7 equatorial | 0.0 |
| 2 | C1-O2-C3-C4 -168°; S6-C7-C8-N9 -174°; C7-C8-N9-N10 67°; N12-C13-S14-C15 -10°; C13-S14-C15-P16 -100°; O2 on C3 axial; C8 on C7 equatorial | 4.0 |
| 3 | C1-O2-C3-C4 -168°; S6-C7-C8-N9 -175°; C7-C8-N9-N10 74°; N12-C13-S14-C15 30°; C13-S14-C15-P16 90°; O2 on C3 axial; C8 on C7 equatorial | 7.2 |
| 4 | C1-O2-C3-C4 -165°; S6-C7-C8-N9 65°; C7-C8-N9-N10 85°; N12-C13-S14-C15 10°; C13-S14-C15-P16 -159°; O2 on C3 axial; C8 on C7 equatorial | 16.9 |
| 5 | C1-O2-C3-C4 53°; S6-C7-C8-N9 -170°; C7-C8-N9-N10 82°; N12-C13-S14-C15 30°; C13-S14-C15-P16 87°; O2 on C3 equatorial; C8 on C7 axial | 22.1 |

CO[C@@H]1CCS[C@H](Cn2nnnc2SCP(C)C)S1

| conformer | shape | relative energy (kJ/mol) |
| --- | --- | --- |
| 1 | C1-O2-C3-C4 -74°; S6-C7-C8-N9 -78°; C7-C8-N9-N10 82°; N12-C13-S14-C15 32°; C13-S14-C15-P16 86°; O2 on C3 axial; C8 on C7 axial | 0.0 |
| 2 | C1-O2-C3-C4 -167°; S6-C7-C8-N9 175°; C7-C8-N9-N10 107°; N12-C13-S14-C15 4°; C13-S14-C15-P16 173°; O2 on C3 equatorial; C8 on C7 equatorial | 5.0 |
| 3 | C1-O2-C3-C4 -161°; S6-C7-C8-N9 170°; C7-C8-N9-N10 105°; N12-C13-S14-C15 8°; C13-S14-C15-P16 100° | 5.7 |
| 4 | C1-O2-C3-C4 -166°; S6-C7-C8-N9 168°; C7-C8-N9-N10 105°; N12-C13-S14-C15 101°; C13-S14-C15-P16 -100° | 9.1 |
| 5 | C1-O2-C3-C4 54°; S6-C7-C8-N9 176°; C7-C8-N9-N10 107°; N12-C13-S14-C15 3°; C13-S14-C15-P16 175°; O2 on C3 equatorial; C8 on C7 equatorial | 14.5 |

NN[C@@H]1CN(C#C[C@@H]2COC[C@@H](S)C2)CS1

| conformer | shape | relative energy (kJ/mol) |
| --- | --- | --- |
| 1 | H17-N1-N2-C3 77°; N1-N2-C3-C4 173°; C11-C12-S13-H29 42°; C7 on C8 equatorial; S13 on C12 axial | 0.0 |
| 2 | H17-N1-N2-C3 77°; N1-N2-C3-C4 173°; C11-C12-S13-H29 -166°; C7 on C8 equatorial; S13 on C12 axial | 1.9 |
| 3 | H17-N1-N2-C3 35°; N1-N2-C3-C4 70°; C11-C12-S13-H29 -166°; C7 on C8 equatorial; S13 on C12 axial | 7.0 |
| 4 | H17-N1-N2-C3 36°; N1-N2-C3-C4 68°; C11-C12-S13-H29 -66°; C7 on C8 axial; S13 on C12 equatorial | 9.9 |
| 5 | H17-N1-N2-C3 36°; N1-N2-C3-C4 71°; C11-C12-S13-H29 -51°; C7 on C8 equatorial; S13 on C12 axial | 10.5 |

NN[C@@H]1CN(C#C[C@@H]2COC[C@H](S)C2)CS1

| conformer | shape | relative energy (kJ/mol) |
| --- | --- | --- |
| 1 | H17-N1-N2-C3 -80°; N1-N2-C3-C4 70°; C11-C12-S13-H29 64°; C7 on C8 equatorial; S13 on C12 equatorial | 0.0 |
| 2 | H17-N1-N2-C3 79°; N1-N2-C3-C4 67°; C11-C12-S13-H29 -67°; C7 on C8 equatorial; S13 on C12 equatorial | 6.9 |
| 3 | H17-N1-N2-C3 87°; N1-N2-C3-C4 67°; C11-C12-S13-H29 179°; C7 on C8 equatorial; S13 on C12 equatorial | 19.7 |
| 4 | H17-N1-N2-C3 90°; N1-N2-C3-C4 -177°; C11-C12-S13-H29 179°; C7 on C8 equatorial; S13 on C12 equatorial | 26.0 |
| 5 | H17-N1-N2-C3 -169°; N1-N2-C3-C4 -175°; C11-C12-S13-H29 -67°; C7 on C8 equatorial; S13 on C12 equatorial | 26.8 |

NN[C@@H]1CN(C#C[C@H]2COC[C@@H](S)C2)CS1

| conformer | shape | relative energy (kJ/mol) |
| --- | --- | --- |
| 1 | H17-N1-N2-C3 35°; N1-N2-C3-C4 67°; C11-C12-S13-H29 66°; C7 on C8 equatorial; S13 on C12 equatorial | 0.0 |
| 2 | H17-N1-N2-C3 -161°; N1-N2-C3-C4 67°; C11-C12-S13-H29 177°; C7 on C8 equatorial; S13 on C12 equatorial | 2.0 |
| 3 | H17-N1-N2-C3 35°; N1-N2-C3-C4 67°; C11-C12-S13-H29 179°; C7 on C8 equatorial; S13 on C12 equatorial | 5.0 |
| 4 | H17-N1-N2-C3 -62°; N1-N2-C3-C4 -171°; C11-C12-S13-H29 67°; C7 on C8 equatorial; S13 on C12 equatorial | 20.3 |

NN[C@@H]1CN(C#C[C@H]2COC[C@H](S)C2)CS1

| conformer | shape | relative energy (kJ/mol) |
| --- | --- | --- |
| 1 | H17-N1-N2-C3 36°; N1-N2-C3-C4 70°; C11-C12-S13-H29 52°; C7 on C8 equatorial; S13 on C12 axial | 0.0 |
| 2 | H17-N1-N2-C3 -166°; N1-N2-C3-C4 57°; C11-C12-S13-H29 167°; C7 on C8 equatorial; S13 on C12 axial | 8.5 |
| 3 | H17-N1-N2-C3 78°; N1-N2-C3-C4 173°; C11-C12-S13-H29 166° | 11.9 |
| 4 | H17-N1-N2-C3 -40°; N1-N2-C3-C4 172°; C11-C12-S13-H29 -60° | 12.6 |
| 5 | H17-N1-N2-C3 35°; N1-N2-C3-C4 -174°; C11-C12-S13-H29 165°; C7 on C8 equatorial; S13 on C12 axial | 13.9 |